**Computed bonds broken and formed (gas phase, 298.15 K, bond dissociation enthalpies in kJ/mol, ±2 kJ/mol)**

fluoromethylcyclohexane, FCC1CCCCC1 + bromine, BrBr → bromocyclohexane, BrC1CCCCC1 + FCBr; broken C-C in fluoromethylcyclohexane, FCC1CCCCC1 382.1, Br-Br in bromine, BrBr 192.5; formed C-Br in bromocyclohexane, BrC1CCCCC1 303.1, C-Br in FCBr 291.9; ΔH 574.6 - 595.0 = -20.4 kJ/mol

cyanocyclohexane, N#CC1CCCCC1 + chloromethane, CCl → CC1CCCCC1C#N + hydrogen chloride, Cl; broken C-H in cyanocyclohexane, N#CC1CCCCC1 420.2, C-Cl in chloromethane, CCl 349.7; formed C-C in CC1CCCCC1C#N 380.4, H-Cl in hydrogen chloride, Cl 431.1; ΔH 769.9 - 811.5 = -41.6 kJ/mol

carbamoylcyclohexane, NC(=O)C1CCCCC1 + hydrogen chloride, Cl → NC(=O)Cl + cyclohexane, C1CCCCC1; broken C-C in carbamoylcyclohexane, NC(=O)C1CCCCC1 361.4, Cl-H in hydrogen chloride, Cl 431.1; formed C-Cl in NC(=O)Cl 353.2, C-H in cyclohexane, C1CCCCC1 414.1; ΔH 792.5 - 767.3 = 25.2 kJ/mol

aminocyclohexane, NC1CCCCC1 + hydrogen peroxide, OO → hydroxylamine, NO + cyclohexanol, OC1CCCCC1; broken N-C in aminocyclohexane, NC1CCCCC1 363.1, O-O in hydrogen peroxide, OO 209.5; formed N-O in hydroxylamine, NO 265.9, C-O in cyclohexanol, OC1CCCCC1 401.9; ΔH 572.6 - 667.8 = -95.2 kJ/mol

NCC1CCC(S)CC1 + chlorine, ClCl → NCl + SC1CCC(CCl)CC1; broken N-C in NCC1CCC(S)CC1 359.0, Cl-Cl in chlorine, ClCl 242.0; formed N-Cl in NCl 256.4, C-Cl in SC1CCC(CCl)CC1 357.7; ΔH 601.0 - 614.1 = -13.1 kJ/mol

aminomethylcyclohexane, NCC1CCCCC1 + hydrogen, [H][H] → methylcyclohexane, CC1CCCCC1 + ammonia, N; broken C-N in aminomethylcyclohexane, NCC1CCCCC1 357.3, H-H in hydrogen, [H][H] 435.4; formed C-H in methylcyclohexane, CC1CCCCC1 425.5, N-H in ammonia, N 448.6; ΔH 792.7 - 874.1 = -81.4 kJ/mol

carboxycyclohexane, O=C(O)C1CCCCC1 + hydrogen chloride, Cl → O=C(O)C1CCCC(Cl)C1 + hydrogen, [H][H]; broken C-H in carboxycyclohexane, O=C(O)C1CCCCC1 414.6, Cl-H in hydrogen chloride, Cl 431.1; formed C-Cl in O=C(O)C1CCCC(Cl)C1 359.6, H-H in hydrogen, [H][H] 435.4; ΔH 845.7 - 795.0 = 50.7 kJ/mol

formylcyclohexane, O=CC1CCCCC1 + methane, C → CC1CCCC(C=O)C1 + hydrogen, [H][H]; broken C-H in formylcyclohexane, O=CC1CCCCC1 414.4, C-H in methane, C 438.0; formed C-C in CC1CCCC(C=O)C1 373.7, H-H in hydrogen, [H][H] 435.4; ΔH 852.4 - 809.1 = 43.3 kJ/mol